## Tautomeric equilibria (computed, isolated molecules, 298.15 K, machine-learned potential, ±1.7 kJ/mol)

tautomer A,tautomer B,ΔH (A to B) (kJ/mol),ΔG (A to B) (kJ/mol)
CC1CC(N)OC1=O,CC1=C(O)OC(N)C1,101.0,97.1
N=C(O)CCO,NC(=O)CCO,-57.3,-59.6
N=C(O)CCO,NC(O)=CCO,36.8,37.1
NC(=O)CC#CC1CO1,N=C(O)CC#CC1CO1,51.4,52.8
NC(=O)CC#CC1CO1,NC(O)=CC#CC1CO1,66.5,67.6
NCC=CC(F)C=O,NCC=CC(F)=CO,6.0,8.8
C=CC(OC#N)C(C)=O,CC=C(OC#N)C(C)=O,-16.0,-17.6
C=CC(OC#N)C(C)=O,C=C(O)C(=CC)OC#N,26.4,26.6
C=CC(OC#N)C(C)=O,C=CC(OC#N)=C(C)O,20.5,21.7
C=CC(OC#N)C(C)=O,C=CC(OC#N)C(=C)O,45.2,45.2
Cc1nnoc1C=NO,CC1=NNOC1=C=NO,197.7,196.3
Cc1nnoc1C=NO,CC1=NNOC1=CN=O,139.4,143.7
Cc1nnoc1C=NO,Cc1nnoc1CN=O,73.6,72.0
NC(=O)CC(O)CS,N=C(O)CC(O)CS,57.1,57.9
NC(=O)CC(O)CS,NC(O)=CC(O)CS,94.7,95.5
CSCOCOC(C)=O,C=C(O)OCOCSC,105.9,109.5
O=C(N[SiH3])NCO,OCNC(O)=N[SiH3],63.5,63.3
O=C(N[SiH3])NCO,OCN=C(O)N[SiH3],63.0,64.4
N#CCC(=O)NCO,N#CCC(O)=NCO,62.2,63.0
N#CCC(=O)NCO,N#CC=C(O)NCO,67.9,67.9
CNC(=O)CC(=O)OC,CN=C(O)C=C(O)OC,108.5,113.9
CNC(=O)CC(=O)OC,CN=C(O)CC(=O)OC,57.0,58.8
CNC(=O)CC(=O)OC,CNC(=O)C=C(O)OC,45.0,47.3
CNC(=O)CC(=O)OC,CNC(O)=CC(=O)OC,31.1,33.9
C=CCC(=O)ON=C,C=CC=C(O)ON=C,64.6,65.9